## Reaction energies, computed (isolated molecules, 298.15 K, machine-learned potential, ±0.6 kcal/mol)

reaction	type	reaction enthalpy (kcal/mol)
NCC(=O)CC=O + hydrogen, [H][H] → NCC(=O)CCO	hydrogenation of the C=O bond	-20.7
NCC(=O)CC=O + water, O → NCC(O)(O)CC=O	hydration of the carbonyl group	-10.7
NCC(=O)CC=O + methanol, CO → COC(O)CC(=O)CN	addition of methanol to the carbonyl group	-15.9
NCC(=O)CC=O + methylamine, CN → CN=CCC(=O)CN + water, O	imine formation with methylamine	-5.9
NCC(=O)CC=O + chlorine, ClCl → NCC(=O)C(Cl)C=O + hydrogen chloride, Cl	chlorination of a saturated carbon	-24.9
NCC(=O)CC=O + chlorine, ClCl → NC(Cl)C(=O)CC=O + hydrogen chloride, Cl	chlorination of a saturated carbon	-32.9
NCC(=O)CC=O + hydrogen, [H][H] → NCC(O)CC=O	hydrogenation of the C=O bond	-18.4
NCC(=O)CC=O + hydrogen cyanide, C#N → N#CC(O)(CN)CC=O	addition of hydrogen cyanide to the carbonyl group	-13.9
NCC(=O)CCc1ccccc1 + methane, C → CCC(=O)CN + toluene, Cc1ccccc1	exchange of groups with methane	3.4
NCC(=O)CCc1ccccc1 + nitric acid, O[N+](=O)[O-] → NCC(=O)CCc1cccc([N+](=O)[O-])c1 + water, O	nitration of the aromatic ring with nitric acid	-30.3
NCC(=O)CCc1ccccc1 + chlorine, ClCl → NCC(=O)CCc1ccc(Cl)cc1 + hydrogen chloride, Cl	chlorination of the aromatic ring	-29.2
NCC(=O)CCc1ccccc1 + methylamine, CN → CN=C(CN)CCc1ccccc1 + water, O	imine formation with methylamine	0.1
NCC(=O)CCc1ccccc1 + nitric acid, O[N+](=O)[O-] → NCC(=O)CCc1ccccc1[N+](=O)[O-] + water, O	nitration of the aromatic ring with nitric acid	-28.8
NCC(=O)CCc1ccccc1 + water, O → NCC(O)(O)CCc1ccccc1	hydration of the carbonyl group	-7.0
NCC(=O)CCc1ccccc1 + methanol, CO → COC(O)(CN)CCc1ccccc1	addition of methanol to the carbonyl group	-8.1
NCC(=O)CCc1ccccc1 + hydrogen cyanide, C#N → N#CC(O)(CN)CCc1ccccc1	addition of hydrogen cyanide to the carbonyl group	-13.8
NCC(=O)COC(F)(F)F + hydrogen cyanide, C#N → N#CC(O)(CN)COC(F)(F)F	addition of hydrogen cyanide to the carbonyl group	-14.4
NCC(=O)COC(F)(F)F + hydrogen, [H][H] → NCC(O)COC(F)(F)F	hydrogenation of the C=O bond	-19.2
NCC(=O)COC(F)(F)F + chlorine, ClCl → NCC(=O)C(Cl)OC(F)(F)F + hydrogen chloride, Cl	chlorination of a saturated carbon	-26.1
NCC(=O)COC(F)(F)F + chlorine, ClCl → NC(Cl)C(=O)COC(F)(F)F + hydrogen chloride, Cl	chlorination of a saturated carbon	-32.2
NCC(=O)COC(F)(F)F + methanol, CO → COC(O)(CN)COC(F)(F)F	addition of methanol to the carbonyl group	-14.5
NCC(=O)COC(F)(F)F + water, O → NCC(O)(O)COC(F)(F)F	hydration of the carbonyl group	-10.9
NCC(=O)COC(F)(F)F + methane, C → CC(=O)COC(F)(F)F + methylamine, CN	exchange of groups with methane	4.3
NCC(=O)COC(F)(F)F + hydroxylamine, NO → NCC(COC(F)(F)F)=NO + water, O	oxime formation	-11.1
NCC(=O)CON=O + methylamine, CN → CN=C(CN)CON=O + water, O	imine formation with methylamine	0.4
NCC(=O)CON=O + chlorine, ClCl → NC(Cl)C(=O)CON=O + hydrogen chloride, Cl	chlorination of a saturated carbon	-31.9
NCC(=O)CON=O + water, O → NCC(O)(O)CON=O	hydration of the carbonyl group	-11.1
NCC(=O)CON=O + methanol, CO → COC(O)(CN)CON=O	addition of methanol to the carbonyl group	-14.5
NCC(=O)CON=O + hydroxylamine, NO → NCC(CON=O)=NO + water, O	oxime formation	-10.6
NCC(=O)CON=O + hydrogen, [H][H] → NCC(O)CON=O	hydrogenation of the C=O bond	-18.8
NCC(=O)CON=O + methane, C → CC(=O)CON=O + methylamine, CN	exchange of groups with methane	4.3
NCC(=O)CON=O + chlorine, ClCl → NCC(=O)C(Cl)ON=O + hydrogen chloride, Cl	chlorination of a saturated carbon	-27.3
NCC(=O)C[N+](=O)[O-] + water, O → NCC(O)(O)C[N+](=O)[O-]	hydration of the carbonyl group	-12.3
NCC(=O)C[N+](=O)[O-] + hydroxylamine, NO → NCC(C[N+](=O)[O-])=NO + water, O	oxime formation	-13.6
NCC(=O)C[N+](=O)[O-] + methanol, CO → COC(O)(CN)C[N+](=O)[O-]	addition of methanol to the carbonyl group	-15.7
NCC(=O)C[N+](=O)[O-] + methylamine, CN → CN=C(CN)C[N+](=O)[O-] + water, O	imine formation with methylamine	-3.3
NCC(=O)C[N+](=O)[O-] + chlorine, ClCl → NCC(=O)C(Cl)[N+](=O)[O-] + hydrogen chloride, Cl	chlorination of a saturated carbon	-22.6
NCC(=O)C[N+](=O)[O-] + methane, C → CC(=O)C[N+](=O)[O-] + methylamine, CN	exchange of groups with methane	4.0
NCC(=O)C[N+](=O)[O-] + methane, C → ethylamine, CCN + O=CC[N+](=O)[O-]	exchange of groups with methane	10.6
NCC(=O)C[N+](=O)[O-] + 3 hydrogen, [H][H] → NCC(=O)CN + 2 water, O	reduction of the nitro group with hydrogen	-107.9
NCC(=O)Cc1ccc(F)cc1 + nitric acid, O[N+](=O)[O-] → NCC(=O)Cc1ccc(F)c([N+](=O)[O-])c1 + water, O	nitration of the aromatic ring with nitric acid	-22.9
NCC(=O)Cc1ccc(F)cc1 + methylamine, CN → CN=C(CN)Cc1ccc(F)cc1 + water, O	imine formation with methylamine	0.1
NCC(=O)Cc1ccc(F)cc1 + chlorine, ClCl → NCC(=O)Cc1ccc(F)cc1Cl + hydrogen chloride, Cl	chlorination of the aromatic ring	-29.2
NCC(=O)Cc1ccc(F)cc1 + water, O → NCC(O)(O)Cc1ccc(F)cc1	hydration of the carbonyl group	-10.0
NCC(=O)Cc1ccc(F)cc1 + chlorine, ClCl → NCC(=O)C(Cl)c1ccc(F)cc1 + hydrogen chloride, Cl	chlorination of a saturated carbon	-26.5
NCC(=O)Cc1ccc(F)cc1 + hydroxylamine, NO → NCC(Cc1ccc(F)cc1)=NO + water, O	oxime formation	-10.6
NCC(=O)Cc1ccc(F)cc1 + methane, C → CCc1ccc(F)cc1 + NCC=O	exchange of groups with methane	9.4
NCC(=O)Cc1ccc(F)cc1 + chlorine, ClCl → NC(Cl)C(=O)Cc1ccc(F)cc1 + hydrogen chloride, Cl	chlorination of a saturated carbon	-33.3
NCCC(=O)CC=O + methanol, CO → COC(O)(CC=O)CCN	addition of methanol to the carbonyl group	-12.7
NCCC(=O)CC=O + water, O → NCCC(O)(O)CC=O	hydration of the carbonyl group	-7.3
NCCC(=O)CC=O + chlorine, ClCl → NC(Cl)CC(=O)CC=O + hydrogen chloride, Cl	chlorination of a saturated carbon	-34.4
NCCC(=O)CC=O + hydroxylamine, NO → NCCC(=O)CC=NO + water, O	oxime formation	-14.3
NCCC(=O)CC=O + hydrogen cyanide, C#N → N#CC(O)CC(=O)CCN	addition of hydrogen cyanide to the carbonyl group	-15.8
NCCC(=O)CC=O + hydroxylamine, NO → NCCC(CC=O)=NO + water, O	oxime formation	-10.6
NCCC(=O)CC=O + hydrogen peroxide, OO → NCCC(=O)CC(=O)O + water, O	oxidation of the C(=O)-H group with hydrogen peroxide	-88.5
NCCC(=O)CC=O + methylamine, CN → CN=CCC(=O)CCN + water, O	imine formation with methylamine	-5.7
NCCC(=O)CCN + chlorine, ClCl → NCCC(=O)C(Cl)CN + hydrogen chloride, Cl	chlorination of a saturated carbon	-26.9
NCCC(=O)CCN + chlorine, ClCl → NCCC(=O)CC(N)Cl + hydrogen chloride, Cl	chlorination of a saturated carbon	-33.8
NCCC(=O)CCN + methanol, CO → COC(O)(CCN)CCN	addition of methanol to the carbonyl group	-7.1
NCCC(=O)CCN + water, O → NCCC(O)(O)CCN	hydration of the carbonyl group	-5.4
NCCC(=O)CCN + methylamine, CN → CN=C(CCN)CCN + water, O	imine formation with methylamine	4.0
NCCC(=O)CCN + hydroxylamine, NO → NCCC(CCN)=NO + water, O	oxime formation	-7.7
NCCC(=O)CCN + hydrogen cyanide, C#N → N#CC(O)(CCN)CCN	addition of hydrogen cyanide to the carbonyl group	-12.3
NCCC(=O)CCN + methane, C → CC(=O)CCN + ethylamine, CCN	exchange of groups with methane	4.0